Enthalpies of homolysis, calculated (isolated molecules, 298.15 K, ±2 kJ/mol)

CC(=O)OCOc1cccc(N(C)C)c1:

{"bond": "C-H", "radicals_formed": "CC(=O)OCOc1[c]ccc(N(C)C)c1 + [H]", "enthalpy_of_homolysis_kj_per_mol": 477}
{"bond": "C-H", "radicals_formed": "CC(=O)OCOc1c[c]cc(N(C)C)c1 + [H]", "enthalpy_of_homolysis_kj_per_mol": 469}
{"bond": "C-H", "radicals_formed": "CC(=O)OCOc1cc[c]c(N(C)C)c1 + [H]", "enthalpy_of_homolysis_kj_per_mol": 469}
{"bond": "C-H", "radicals_formed": "CC(=O)OCOc1[c]c(N(C)C)ccc1 + [H]", "enthalpy_of_homolysis_kj_per_mol": 468}
{"bond": "C-O", "radicals_formed": "CC(=O)OC[O] + CN(C)c1c[c]ccc1", "enthalpy_of_homolysis_kj_per_mol": 417}
{"bond": "C-H", "radicals_formed": "CC(=O)O[CH]Oc1cccc(N(C)C)c1 + [H]", "enthalpy_of_homolysis_kj_per_mol": 414}
{"bond": "C-H", "radicals_formed": "[CH2]C(=O)OCOc1cccc(N(C)C)c1 + [H]", "enthalpy_of_homolysis_kj_per_mol": 412}
{"bond": "C-O", "radicals_formed": "C[C]=O + CN(C)c1cccc(OC[O])c1", "enthalpy_of_homolysis_kj_per_mol": 406}
{"bond": "C-N", "radicals_formed": "CC(=O)OCOc1c[c]ccc1 + C[N]C", "enthalpy_of_homolysis_kj_per_mol": 396}
{"bond": "C-C", "radicals_formed": "[CH3] + CN(C)c1cccc(OCO[C]=O)c1", "enthalpy_of_homolysis_kj_per_mol": 392}
{"bond": "C-H", "radicals_formed": "[CH2]N(C)c1cccc(OCOC(C)=O)c1 + [H]", "enthalpy_of_homolysis_kj_per_mol": 381}
{"bond": "C-O", "radicals_formed": "CC([O])=O + [CH2]Oc1cccc(N(C)C)c1", "enthalpy_of_homolysis_kj_per_mol": 374}
{"bond": "C-N", "radicals_formed": "C[N]c1cccc(OCOC(C)=O)c1 + [CH3]", "enthalpy_of_homolysis_kj_per_mol": 293}
{"bond": "C-O", "radicals_formed": "[CH2]OC(C)=O + CN(C)c1cccc([O])c1", "enthalpy_of_homolysis_kj_per_mol": 287}

Cc1c[nH]c(N(C)C)c1:

{"bond": "C-H", "radicals_formed": "Cc1[c]c(N(C)C)[nH]c1 + [H]", "enthalpy_of_homolysis_kj_per_mol": 499}
{"bond": "C-H", "radicals_formed": "Cc1[c][nH]c(N(C)C)c1 + [H]", "enthalpy_of_homolysis_kj_per_mol": 492}
{"bond": "C-C", "radicals_formed": "[CH3] + CN(C)c1c[c]c[nH]1", "enthalpy_of_homolysis_kj_per_mol": 456}
{"bond": "C-N", "radicals_formed": "Cc1c[c][nH]c1 + C[N]C", "enthalpy_of_homolysis_kj_per_mol": 421}
{"bond": "C-H", "radicals_formed": "[CH2]N(C)c1cc(C)c[nH]1 + [H]", "enthalpy_of_homolysis_kj_per_mol": 381}
{"bond": "C-H", "radicals_formed": "[CH2]c1c[nH]c(N(C)C)c1 + [H]", "enthalpy_of_homolysis_kj_per_mol": 373}
{"bond": "N-H", "radicals_formed": "CC1=C[N]C(N(C)C)=C1 + [H]", "enthalpy_of_homolysis_kj_per_mol": 317}
{"bond": "C-N", "radicals_formed": "C[N]c1cc(C)c[nH]1 + [CH3]", "enthalpy_of_homolysis_kj_per_mol": 249}

COC(=O)CC=NCCN:

{"bond": "N-H", "radicals_formed": "COC(=O)CC=NCC[NH] + [H]", "enthalpy_of_homolysis_kj_per_mol": 422}
{"bond": "C-O", "radicals_formed": "C[O] + NCCN=CC[C]=O", "enthalpy_of_homolysis_kj_per_mol": 418}
{"bond": "C-H", "radicals_formed": "[CH2]OC(=O)CC=NCCN + [H]", "enthalpy_of_homolysis_kj_per_mol": 414}
{"bond": "C-H", "radicals_formed": "COC(=O)C[C]=NCCN + [H]", "enthalpy_of_homolysis_kj_per_mol": 411}
{"bond": "C-H", "radicals_formed": "COC(=O)CC=NC[CH]N + [H]", "enthalpy_of_homolysis_kj_per_mol": 388}
{"bond": "C-H", "radicals_formed": "COC(=O)[CH]C=NCCN + [H]", "enthalpy_of_homolysis_kj_per_mol": 371}
{"bond": "C-H", "radicals_formed": "COC(=O)CC=N[CH]CN + [H]", "enthalpy_of_homolysis_kj_per_mol": 368}
{"bond": "C-O", "radicals_formed": "[CH3] + NCCN=CCC([O])=O", "enthalpy_of_homolysis_kj_per_mol": 366}
{"bond": "C-N", "radicals_formed": "[CH2]CN=CCC(=O)OC + [NH2]", "enthalpy_of_homolysis_kj_per_mol": 365}
{"bond": "C-C", "radicals_formed": "[CH2]C(=O)OC + [CH]=NCCN", "enthalpy_of_homolysis_kj_per_mol": 360}
{"bond": "C-C", "radicals_formed": "CO[C]=O + [CH2]C=NCCN", "enthalpy_of_homolysis_kj_per_mol": 342}
{"bond": "C-N", "radicals_formed": "COC(=O)CC=[N] + [CH2]CN", "enthalpy_of_homolysis_kj_per_mol": 324}
{"bond": "C-C", "radicals_formed": "[CH2]N=CCC(=O)OC + [CH2]N", "enthalpy_of_homolysis_kj_per_mol": 302}

CC(=O)Oc1c[nH]c2cc(C(F)(F)F)ccc12:

{"bond": "C-H", "radicals_formed": "CC(=O)Oc1[c][nH]c2cc(C(F)(F)F)ccc12 + [H]", "enthalpy_of_homolysis_kj_per_mol": 503}
{"bond": "C-F", "radicals_formed": "CC(=O)Oc1c[nH]c2cc([C](F)F)ccc12 + [F]", "enthalpy_of_homolysis_kj_per_mol": 501}
{"bond": "C-H", "radicals_formed": "CC(=O)Oc1c[nH]c2[c]c(C(F)(F)F)ccc12 + [H]", "enthalpy_of_homolysis_kj_per_mol": 482}
{"bond": "C-H", "radicals_formed": "CC(=O)Oc1c[nH]c2cc(C(F)(F)F)[c]cc12 + [H]", "enthalpy_of_homolysis_kj_per_mol": 479}
{"bond": "C-H", "radicals_formed": "CC(=O)Oc1c[nH]c2cc(C(F)(F)F)c[c]c12 + [H]", "enthalpy_of_homolysis_kj_per_mol": 479}
{"bond": "C-C", "radicals_formed": "CC(=O)Oc1c[nH]c2c[c]ccc12 + F[C](F)F", "enthalpy_of_homolysis_kj_per_mol": 468}
{"bond": "C-O", "radicals_formed": "CC([O])=O + FC(F)(F)c1ccc2[c]c[nH]c2c1", "enthalpy_of_homolysis_kj_per_mol": 439}
{"bond": "C-H", "radicals_formed": "[CH2]C(=O)Oc1c[nH]c2cc(C(F)(F)F)ccc12 + [H]", "enthalpy_of_homolysis_kj_per_mol": 410}
{"bond": "C-C", "radicals_formed": "[CH3] + O=[C]Oc1c[nH]c2cc(C(F)(F)F)ccc12", "enthalpy_of_homolysis_kj_per_mol": 400}
{"bond": "N-H", "radicals_formed": "CC(=O)OC1=C[N]c2cc(C(F)(F)F)ccc21 + [H]", "enthalpy_of_homolysis_kj_per_mol": 377}
{"bond": "C-O", "radicals_formed": "C[C]=O + [O]c1c[nH]c2cc(C(F)(F)F)ccc12", "enthalpy_of_homolysis_kj_per_mol": 287}